## Calculated vibrations (isolated molecules, harmonic)

### C[C@H]1CC[C@@H]([P@](C)[C@@H](NN)S(C)(=O)=O)[C@H](C)C1, C11H25N2O2PS

Harmonic vibrations (cm^-1): 38, 44, 60, 78, 93, 131, 143, 157, 178, 186, 195, 210, 216, 220, 230, 238, 252, 258, 286, 324, 329, 352, 367, 374, 382, 387, 421, 457, 467, 480, 484, 550, 634, 664, 695, 746, 758, 778, 813, 828, 840, 878, 894, 898, 906, 954, 965, 974, 976, 980, 990, 1014, 1024, 1044, 1078, 1095, 1103, 1110, 1150, 1162, 1167, 1177, 1199, 1219, 1235, 1252, 1281, 1296, 1317, 1324, 1326, 1328, 1346, 1351, 1364, 1370, 1378, 1383, 1393, 1398, 1416, 1420, 1456, 1470, 1471, 1477, 1482, 1484, 1496, 1501, 1503, 1509, 1514, 1522, 1663, 3006, 3017, 3021, 3026, 3028, 3032, 3035, 3036, 3048, 3056, 3056, 3065, 3077, 3087, 3102, 3105, 3109, 3110, 3120, 3146, 3162, 3178, 3463, 3483, 3579
Zero-point energy: 230.4 kcal/mol
Entropy at 298.15 K (vibrations below 60 cm^-1 counted as 60): 602.6 J/(mol K)
Rotational constants (GHz): 0.661, 0.239, 0.220

### CCO[C@H](CC[C@H]1CC[C@H](NNCO)S1)c1cccnn1, C14H24N4O2S

Harmonic vibrations (cm^-1): 13, 22, 29, 35, 44, 57, 69, 84, 95, 112, 136, 163, 176, 202, 220, 230, 254, 257, 277, 312, 343, 366, 371, 374, 422, 428, 457, 488, 504, 537, 591, 602, 627, 636, 654, 673, 682, 760, 770, 772, 806, 828, 852, 863, 876, 889, 916, 951, 963, 971, 1003, 1014, 1014, 1025, 1031, 1057, 1064, 1069, 1071, 1084, 1098, 1102, 1109, 1127, 1137, 1162, 1172, 1176, 1178, 1190, 1196, 1220, 1232, 1260, 1278, 1281, 1292, 1294, 1314, 1326, 1333, 1341, 1356, 1371, 1375, 1389, 1396, 1404, 1410, 1422, 1424, 1434, 1470, 1476, 1486, 1492, 1496, 1497, 1502, 1504, 1513, 1518, 1518, 1601, 1628, 3006, 3018, 3021, 3028, 3030, 3036, 3041, 3054, 3057, 3066, 3077, 3084, 3088, 3095, 3114, 3119, 3130, 3160, 3189, 3202, 3214, 3501, 3513, 3833
Zero-point energy: 242.1 kcal/mol
Entropy at 298.15 K (vibrations below 60 cm^-1 counted as 60): 651.9 J/(mol K)
Rotational constants (GHz): 0.460, 0.116, 0.098

### CCO[C@H](CC[C@H]1CC[C@@H](NNCO)S1)c1cccnn1, C14H24N4O2S

Harmonic vibrations (cm^-1): 29, 46, 56, 60, 76, 78, 102, 113, 139, 150, 171, 180, 191, 213, 216, 235, 243, 282, 313, 327, 368, 376, 378, 406, 444, 464, 478, 500, 533, 567, 589, 629, 641, 651, 676, 696, 758, 765, 771, 801, 806, 817, 852, 864, 878, 906, 955, 969, 982, 989, 999, 1012, 1018, 1032, 1040, 1048, 1065, 1074, 1085, 1098, 1104, 1113, 1115, 1118, 1148, 1156, 1177, 1180, 1184, 1203, 1207, 1236, 1239, 1249, 1263, 1284, 1294, 1306, 1327, 1339, 1347, 1357, 1369, 1378, 1380, 1382, 1402, 1403, 1408, 1422, 1435, 1458, 1472, 1477, 1482, 1484, 1493, 1497, 1499, 1500, 1508, 1522, 1533, 1603, 1631, 3012, 3024, 3037, 3041, 3041, 3044, 3045, 3051, 3060, 3090, 3094, 3100, 3104, 3110, 3118, 3122, 3132, 3133, 3193, 3205, 3218, 3366, 3433, 3663
Zero-point energy: 243.5 kcal/mol
Entropy at 298.15 K (vibrations below 60 cm^-1 counted as 60): 622.9 J/(mol K)
Rotational constants (GHz): 0.393, 0.219, 0.164

### CCO[C@H](CC[C@@H]1CC[C@H](NNCO)S1)c1cccnn1, C14H24N4O2S

Harmonic vibrations (cm^-1): 16, 19, 26, 29, 40, 54, 66, 82, 90, 105, 117, 134, 213, 219, 229, 234, 241, 265, 273, 303, 336, 363, 373, 390, 409, 423, 440, 467, 511, 560, 573, 588, 622, 630, 636, 675, 762, 771, 781, 802, 822, 824, 870, 881, 894, 905, 922, 956, 961, 968, 986, 998, 1016, 1027, 1037, 1041, 1063, 1072, 1080, 1094, 1103, 1113, 1126, 1133, 1144, 1161, 1170, 1172, 1188, 1191, 1194, 1209, 1221, 1252, 1272, 1275, 1282, 1305, 1309, 1318, 1338, 1347, 1356, 1363, 1376, 1392, 1395, 1403, 1408, 1417, 1431, 1446, 1463, 1469, 1475, 1483, 1487, 1492, 1493, 1498, 1508, 1528, 1534, 1602, 1627, 2993, 3016, 3028, 3030, 3032, 3038, 3044, 3049, 3050, 3054, 3062, 3079, 3091, 3101, 3112, 3130, 3132, 3133, 3190, 3200, 3212, 3464, 3483, 3828
Zero-point energy: 242.0 kcal/mol
Entropy at 298.15 K (vibrations below 60 cm^-1 counted as 60): 653.4 J/(mol K)
Rotational constants (GHz): 0.549, 0.111, 0.100